# Computed deprotonation enthalpies of C#CCC=NC(C)=O (isolated molecules, 298.15 K, machine-learned potential, ±0.5 kcal/mol)

ion formed: atom; deprotonation enthalpy (kcal/mol)
C#CCC=NC([CH2-])=O: C; 360.7
[C-]#CCC=NC(C)=O: C; 368.6